## Computed conformers (gas phase, atoms numbered as in the SMILES, hydrogens last, ±0.4 kJ/mol)

### C=CO[C@@H](F)/C=C\c1ccc([N+](=O)[O-])cc1

| conformer | shape | relative energy (kJ/mol) |
| --- | --- | --- |
| 1 | C1-C2-O3-C4 -12°; C2-O3-C4-F5 74°; O3-C4-C6-C7 148°; C6-C7-C8-C9 38°; C10-C11-N12-O13 -180° | 0.0 |
| 2 | C1-C2-O3-C4 -10°; C2-O3-C4-F5 74°; O3-C4-C6-C7 101°; C6-C7-C8-C9 144°; C10-C11-N12-O13 178° | 0.3 |
| 3 | C1-C2-O3-C4 -177°; C2-O3-C4-F5 73°; O3-C4-C6-C7 148°; C6-C7-C8-C9 -143°; C10-C11-N12-O13 -1° | 2.9 |
| 4 | C1-C2-O3-C4 8°; C2-O3-C4-F5 155°; O3-C4-C6-C7 136°; C6-C7-C8-C9 43°; C10-C11-N12-O13 180° | 8.9 |

### C=C[C@@H](OC=N)c1ccc(N)cc1

| conformer | shape | relative energy (kJ/mol) |
| --- | --- | --- |
| 1 | C1-C2-C3-O4 -1°; C2-C3-O4-C5 -153°; C3-O4-C5-N6 2°; C2-C3-C7-C8 -48°; C9-C10-N11-H22 -157° | 0.0 |
| 2 | C1-C2-C3-O4 -1°; C2-C3-O4-C5 -156°; C3-O4-C5-N6 3°; C2-C3-C7-C8 126°; C9-C10-N11-H22 -157° | 0.2 |
| 3 | C1-C2-C3-O4 -125°; C2-C3-O4-C5 -81°; C3-O4-C5-N6 1°; C2-C3-C7-C8 98°; C9-C10-N11-H22 156° | 2.4 |
| 4 | C1-C2-C3-O4 124°; C2-C3-O4-C5 -158°; C3-O4-C5-N6 3°; C2-C3-C7-C8 116°; C9-C10-N11-H22 -27° | 3.0 |
| 5 | C1-C2-C3-O4 123°; C2-C3-O4-C5 -160°; C3-O4-C5-N6 2°; C2-C3-C7-C8 105°; C9-C10-N11-H22 155° | 3.2 |

### C#CC[C@@H](C=C)C[C@H](C=C)c1ccccc1

| conformer | shape | relative energy (kJ/mol) |
| --- | --- | --- |
| 1 | C2-C3-C4-C5 -68°; C3-C4-C5-C6 -121°; C3-C4-C7-C8 54°; C4-C7-C8-C9 177°; C7-C8-C9-C10 112° | 0.0 |
| 2 | C2-C3-C4-C5 -63°; C3-C4-C5-C6 -118°; C3-C4-C7-C8 170°; C4-C7-C8-C9 -67°; C7-C8-C9-C10 116° | 1.9 |
| 3 | C2-C3-C4-C5 170°; C3-C4-C5-C6 112°; C3-C4-C7-C8 166°; C4-C7-C8-C9 -69°; C7-C8-C9-C10 116° | 5.1 |
| 4 | C2-C3-C4-C5 62°; C3-C4-C5-C6 -120°; C3-C4-C7-C8 171°; C4-C7-C8-C9 -71°; C7-C8-C9-C10 -11° | 5.6 |
| 5 | C2-C3-C4-C5 60°; C3-C4-C5-C6 -121°; C3-C4-C7-C8 61°; C4-C7-C8-C9 177°; C7-C8-C9-C10 115° | 5.8 |

### C#Cc1cc(CC)cc(N(C)C)n1

| conformer | shape | relative energy (kJ/mol) |
| --- | --- | --- |
| 1 | C4-C5-C6-C7 78°; C8-C9-N10-C11 -166° | 0.0 |
| 2 | C4-C5-C6-C7 76°; C8-C9-N10-C11 15° | 0.1 |

### C(=C/c1cccc([C@@H]2CO2)c1)/c1ccccc1

| conformer | shape | relative energy (kJ/mol) |
| --- | --- | --- |
| 1 | C1-C2-C3-C4 147°; C6-C7-C8-C9 49°; C2-C1-C12-C13 -43° | 0.0 |
| 2 | C1-C2-C3-C4 -140°; C6-C7-C8-C9 50°; C2-C1-C12-C13 -142° | 0.2 |
| 3 | C1-C2-C3-C4 40°; C6-C7-C8-C9 -129°; C2-C1-C12-C13 40° | 1.2 |
| 4 | C1-C2-C3-C4 -40°; C6-C7-C8-C9 51°; C2-C1-C12-C13 143° | 1.5 |
| 5 | C1-C2-C3-C4 -39°; C6-C7-C8-C9 -127°; C2-C1-C12-C13 -38° | 1.5 |

### C(=C\c1cccc([C@@H]2CO2)c1)/c1ccccc1

| conformer | shape | relative energy (kJ/mol) |
| --- | --- | --- |
| 1 | C1-C2-C3-C4 -168°; C6-C7-C8-C9 -127°; C2-C1-C12-C13 12° | 0.0 |
| 2 | C1-C2-C3-C4 5°; C6-C7-C8-C9 -129°; C2-C1-C12-C13 -1° | 0.5 |
| 3 | C1-C2-C3-C4 -175°; C6-C7-C8-C9 49°; C2-C1-C12-C13 -5° | 0.8 |
| 4 | C1-C2-C3-C4 14°; C6-C7-C8-C9 48°; C2-C1-C12-C13 -165° | 1.1 |